## Conformers, calculated (gas phase, atoms numbered as in the SMILES, hydrogens last, ±0.4 kJ/mol)

### O=[N+]([O-])[C@@H]1CCN[C@](SCc2cncnn2)(C(F)F)S1

conformer	shape	relative energy (kJ/mol)
1	O1-N2-C4-C5 127°; N7-C8-S9-C10 164°; C8-S9-C10-C11 -125°; S9-C10-C11-C12 -115°; N7-C8-C17-F18 58°; N2 on C4 equatorial; S9 on C8 axial; C17 on C8 equatorial	0.0
2	O1-N2-C4-C5 140°; N7-C8-S9-C10 -26°; C8-S9-C10-C11 -67°; S9-C10-C11-C12 -72°; N7-C8-C17-F18 62°; hydrogen bond N7-H···N16 2.18 Å	6.2
3	O1-N2-C4-C5 155°; N7-C8-S9-C10 -55°; C8-S9-C10-C11 143°; S9-C10-C11-C12 88°; N7-C8-C17-F18 64°	7.1
4	O1-N2-C4-C5 154°; N7-C8-S9-C10 -54°; C8-S9-C10-C11 -126°; S9-C10-C11-C12 59°; N7-C8-C17-F18 63°	12.0
5	O1-N2-C4-C5 -29°; N7-C8-S9-C10 -59°; C8-S9-C10-C11 159°; S9-C10-C11-C12 -72°; N7-C8-C17-F18 62°	13.4

### CS[C@H]1C=C[C@@H](C(C)=O)C=C1

conformer	shape	relative energy (kJ/mol)
1	C1-S2-C3-C4 -65°; C5-C6-C7-C8 -160°	0.0
2	C1-S2-C3-C4 -63°; C5-C6-C7-C8 63°	1.7
3	C1-S2-C3-C4 70°; C5-C6-C7-C8 79°	5.5

### CS[C@H]1C=C[C@H](C(C)=O)C=C1

conformer	shape	relative energy (kJ/mol)
1	C1-S2-C3-C4 -63°; C5-C6-C7-C8 -46°	0.0
2	C1-S2-C3-C4 -62°; C5-C6-C7-C8 162°	4.8
3	C1-S2-C3-C4 161°; C5-C6-C7-C8 -49°	10.9
4	C1-S2-C3-C4 163°; C5-C6-C7-C8 74°	15.4

### O=C(O)[C@@H](Cc1ccccc1)c1ccccc1

conformer	shape	relative energy (kJ/mol)
1	O1-C2-O3-H18 -2°; O1-C2-C4-C5 -29°; C2-C4-C5-C6 -174°; C4-C5-C6-C7 88°; C2-C4-C12-C13 -53°	0.0
2	O1-C2-O3-H18 -1°; O1-C2-C4-C5 -37°; C2-C4-C5-C6 -68°; C4-C5-C6-C7 93°; C2-C4-C12-C13 122°	0.2
3	O1-C2-O3-H18 1°; O1-C2-C4-C5 131°; C2-C4-C5-C6 -171°; C4-C5-C6-C7 -96°; C2-C4-C12-C13 -63°	5.1
4	O1-C2-O3-H18 1°; O1-C2-C4-C5 134°; C2-C4-C5-C6 -168°; C4-C5-C6-C7 -89°; C2-C4-C12-C13 -61°	5.2
5	O1-C2-O3-H18 0°; O1-C2-C4-C5 135°; C2-C4-C5-C6 -59°; C4-C5-C6-C7 106°; C2-C4-C12-C13 -65°	6.7

### C=CO[C@@H](/C=C\C(F)F)P(C)C

conformer	shape	relative energy (kJ/mol)
1	C1-C2-O3-C4 -6°; C2-O3-C4-C5 77°; O3-C4-C5-C6 25°; C5-C6-C7-F8 123°; O3-C4-P10-C11 52°	0.0
2	C1-C2-O3-C4 -1°; C2-O3-C4-C5 74°; O3-C4-C5-C6 -158°; C5-C6-C7-F8 79°; O3-C4-P10-C11 49°	0.7
3	C1-C2-O3-C4 -170°; C2-O3-C4-C5 74°; O3-C4-C5-C6 21°; C5-C6-C7-F8 115°; O3-C4-P10-C11 -50°	3.2
4	C1-C2-O3-C4 -1°; C2-O3-C4-C5 74°; O3-C4-C5-C6 39°; C5-C6-C7-F8 -102°; O3-C4-P10-C11 73°	3.7
5	C1-C2-O3-C4 -5°; C2-O3-C4-C5 77°; O3-C4-C5-C6 27°; C5-C6-C7-F8 129°; O3-C4-P10-C11 -70°	6.7

### CS[C@@H](C)[C@@H]1CCOCN1

conformer	shape	relative energy (kJ/mol)
1	C1-S2-C3-C4 138°; S2-C3-C5-C6 66°; C3 on C5 equatorial	0.0
2	C1-S2-C3-C4 164°; S2-C3-C5-C6 -67°; C3 on C5 equatorial	1.3
3	C1-S2-C3-C4 69°; S2-C3-C5-C6 65°; C3 on C5 equatorial	1.4
4	C1-S2-C3-C4 72°; S2-C3-C5-C6 -61°; C3 on C5 equatorial	2.8
5	C1-S2-C3-C4 -58°; S2-C3-C5-C6 176°; C3 on C5 equatorial	7.2